Geometry and vibrations (computed, isolated molecules, Å, at the energy minimum)

Nc1ccnc(-c2cccs2)n1, C8H7N3S:

Frequencies (harmonic, cm-1): 54, 97, 120, 199, 250, 284, 363, 384, 427, 462, 475, 507, 565, 579, 649, 707, 723, 728, 768, 800, 827, 866, 869, 902, 927, 999, 1002, 1040, 1067, 1099, 1116, 1158, 1252, 1264, 1309, 1374, 1401, 1432, 1480, 1499, 1578, 1614, 1623, 1659, 3179, 3211, 3218, 3238, 3251, 3600, 3728
Zero-point energy: 370.4 kJ/mol
Entropy at 298.15 K (vibrations below 60 cm^-1 counted as 60): 410.3 J/(mol K)
Rotational constants (GHz): 2.150, 0.522, 0.420

19
Nc1ccnc(-c2cccs2)n1 C8H7N3S
N 3.1132 -0.7607 0.9968
C 1.7535 -0.8639 1.0599
C 1.1183 -1.6559 2.0290
C -0.2577 -1.6430 2.0218
N -0.9809 -0.9229 1.1552
C -0.2760 -0.2059 0.2784
C -1.0394 0.5884 -0.6801
C -0.5603 1.4193 -1.6611
C -1.5973 2.0327 -2.4052
C -2.8385 1.6515 -1.9707
S -2.7574 0.5550 -0.6635
N 1.0584 -0.1426 0.1836
H 3.6628 -1.4879 1.4139
H 3.4759 -0.3500 0.1550
H 1.6782 -2.2376 2.7458
H -0.8176 -2.2298 2.7383
H 0.4952 1.5694 -1.8223
H -1.4353 2.7210 -3.2198
H -3.7951 1.9626 -2.3552

COc1cc2ccc(C(C)C)cc2o1, C12H14O2:

Frequencies (harmonic, cm-1): 32, 59, 111, 138, 163, 205, 214, 235, 244, 262, 300, 336, 366, 413, 431, 456, 524, 559, 597, 657, 680, 687, 734, 746, 767, 831, 850, 883, 903, 931, 954, 956, 972, 985, 1076, 1094, 1140, 1142, 1150, 1179, 1189, 1200, 1229, 1243, 1272, 1309, 1350, 1358, 1386, 1397, 1402, 1420, 1467, 1482, 1492, 1497, 1502, 1509, 1511, 1516, 1530, 1631, 1660, 1675, 3030, 3032, 3036, 3036, 3102, 3108, 3108, 3116, 3118, 3171, 3175, 3195, 3196, 3276
Zero-point energy: 615.4 kJ/mol
Entropy at 298.15 K (vibrations below 60 cm^-1 counted as 60): 468.2 J/(mol K)
Rotational constants (GHz): 1.957, 0.337, 0.307

28
COc1cc2ccc(C(C)C)cc2o1 C12H14O2
C -1.0298 2.8438 4.3103
O 0.0343 2.4507 3.4534
C -0.3510 1.6654 2.4545
C -1.5447 1.1478 2.0704
C -1.2470 0.3753 0.8870
C -1.9716 -0.4083 -0.0076
C -1.2905 -1.0151 -1.0581
C 0.0903 -0.8662 -1.2472
C 0.7797 -1.5503 -2.4062
C 1.4006 -0.5367 -3.3658
C 1.8323 -2.5462 -1.9230
C 0.8226 -0.0794 -0.3549
C 0.1280 0.5116 0.6785
O 0.6803 1.3110 1.6499
H -1.4900 1.9691 4.7703
H -1.7805 3.4027 3.7514
H -0.5862 3.4744 5.0714
H -2.4949 1.2915 2.5503
H -3.0374 -0.5472 0.1074
H -1.8428 -1.6281 -1.7589
H 0.0125 -2.1060 -2.9507
H 0.6572 0.1763 -3.7194
H 1.8354 -1.0415 -4.2288
H 2.1951 0.0243 -2.8719
H 1.3945 -3.2901 -1.2587
H 2.6248 -2.0331 -1.3767
H 2.2900 -3.0620 -2.7676
H 1.8888 0.0660 -0.4590